**Calculated isomers (isolated molecules, 298.15 K)**

C9H8F2O3 (±1 kJ/mol):

isomer	relative enthalpy (kJ/mol)
O=C(/C=C/c1ccco1)OCC(F)F	0.0
O=C(/C=C\c1ccco1)OCC(F)F	13.5

C11H17ClN4O2S (±3 kJ/mol):

isomer	relative enthalpy (kJ/mol)
N#C[C@H](N[C@H]1SCCC[C@@H]1Cl)[C@@H]1C[C@](N)([N+](=O)[O-])C1	185.7
C=C(Cc1n[nH]nc1Cl)S(=O)(=O)NC1CCCCC1	0.0

C10H16N4O2S2 (±3 kJ/mol):

isomer	relative enthalpy (kJ/mol)
CC(C)(C)c1nc(N(CC#N)CS(N)(=O)=O)cs1	0.0
CN1C[C@](S)(NC(=O)c2cnns2)C[C@@H]1CCO	57.9
CS(=O)(=O)[C@H]1NC[C@@H](S)CN1/C=C/n1cccn1	142.7

C4H7FO2S (±0.8 kJ/mol):

isomer	relative enthalpy (kJ/mol)
CS(=O)(=O)[C@H]1C[C@@H]1F	0.0
CS(=O)(=O)[C@H]1C[C@H]1F	10.2

C12H13N (±2 kJ/mol):

isomer	relative enthalpy (kJ/mol)
C#CCNc1cccc(C2CC2)c1	272.5
Cc1ccc(Cc2ccccc2)[nH]1	0.0
C#Cc1cccc(NCC2CC2)c1	256.7

C14H12N2OS (±3 kJ/mol):

isomer	relative enthalpy (kJ/mol)
N#Cc1ccc(CN(C=O)Cc2cccs2)cc1	80.3
N#Cc1ccc(CC(=O)NCc2cccs2)cc1	43.2
N#Cc1ccc(CC(=N)OCc2cccs2)cc1	111.5
C#Cc1cc2cnc(NC(C)=O)cc2cc1SC	133.4
N#Cc1ccc(CNC(=O)Cc2cccs2)cc1	41.9
O=CCSc1ccccc1/N=N/c1ccccc1	215.1
O=C(Nc1ccccc1)c1ccnc2c1CCS2	0.0